Geometry of C=CCCc1cccc(N(C)C)c1, C12H17N, calculated (gas phase, Å, at the energy minimum)

Rotational constants (GHz): 1.217, 0.480, 0.382

30
C=CCCc1cccc(N(C)C)c1 C12H17N
C 1.470 0.751 2.564
C -0.144 -0.210 0.477
H 3.712 -0.390 2.759
H -1.193 4.038 -1.752
C 1.515 -1.856 -0.087
C -1.021 -0.751 -0.458
H 0.950 -3.257 -1.592
C -2.413 0.776 -1.921
C 3.130 -0.968 2.047
H -2.658 0.456 0.197
H -0.481 0.638 1.054
H -3.433 1.128 -2.081
H 1.027 1.619 2.080
C -2.374 -0.129 -0.679
C 1.143 -0.736 0.675
C -1.896 3.221 -1.838
H -0.437 1.731 -1.696
H -1.302 -2.287 -1.937
H -2.942 3.475 -1.952
H -2.133 0.176 -2.791
N 2.026 -0.155 1.581
H 2.484 -2.312 0.042
H -3.118 -0.918 -0.799
H 3.790 -1.233 1.223
C 0.639 -2.394 -1.019
H 2.274 1.106 3.203
C -0.624 -1.852 -1.216
H 0.705 0.278 3.192
H 2.797 -1.893 2.534
C -1.493 1.951 -1.812